**Calculated vibrations (isolated molecules, harmonic)**

**O=Cc1nc(C(F)F)nn1[C@H](F)[C@@H](O)[C@]1(C(F)(F)F)CCNC1, C11H12F6N4O2**

Frequencies (harmonic, cm-1): 16, 26, 32, 49, 73, 87, 91, 104, 116, 136, 149, 162, 202, 207, 218, 260, 275, 295, 317, 340, 349, 354, 377, 386, 407, 425, 451, 515, 526, 546, 554, 579, 600, 612, 670, 712, 721, 772, 778, 784, 840, 868, 882, 893, 911, 960, 967, 1012, 1016, 1030, 1034, 1071, 1089, 1112, 1120, 1121, 1137, 1142, 1152, 1184, 1193, 1208, 1238, 1252, 1292, 1311, 1320, 1343, 1349, 1355, 1359, 1379, 1381, 1385, 1391, 1399, 1409, 1421, 1441, 1488, 1493, 1496, 1500, 1516, 1540, 1570, 1760, 3023, 3058, 3062, 3074, 3079, 3122, 3122, 3134, 3142, 3160, 3519, 3834
Zero-point energy: 158.6 kcal/mol
Entropy at 298.15 K (vibrations below 60 cm^-1 counted as 60): 626.9 J/(mol K)
Rotational constants (GHz): 0.435, 0.174, 0.164

**O=Cc1nc(CCF)nn1CC(F)(F)F, C7H7F4N3O**

Frequencies (harmonic, cm-1): 28, 40, 54, 63, 75, 107, 162, 197, 228, 254, 270, 315, 362, 371, 404, 498, 511, 538, 545, 645, 676, 714, 745, 783, 838, 857, 882, 960, 989, 1011, 1050, 1069, 1106, 1120, 1212, 1229, 1250, 1287, 1300, 1312, 1356, 1361, 1377, 1395, 1429, 1435, 1462, 1467, 1501, 1522, 1536, 1556, 1755, 3015, 3059, 3072, 3115, 3122, 3136, 3186
Zero-point energy: 95.7 kcal/mol
Entropy at 298.15 K (vibrations below 60 cm^-1 counted as 60): 499.1 J/(mol K)
Rotational constants (GHz): 1.085, 0.340, 0.289

**O=Cc1nc(CNC(=O)O)nnc1Cc1ccc[nH]1, C11H11N5O3**

Frequencies (harmonic, cm-1): 14, 33, 38, 44, 66, 75, 103, 126, 181, 203, 213, 243, 262, 313, 344, 362, 398, 430, 460, 469, 533, 539, 560, 572, 609, 637, 669, 676, 698, 721, 738, 754, 791, 806, 811, 846, 878, 899, 911, 921, 977, 991, 1022, 1048, 1062, 1063, 1112, 1139, 1154, 1170, 1202, 1218, 1258, 1264, 1300, 1317, 1341, 1358, 1370, 1382, 1422, 1438, 1448, 1468, 1471, 1484, 1505, 1557, 1569, 1583, 1614, 1765, 1815, 2992, 3078, 3083, 3136, 3136, 3246, 3258, 3276, 3656, 3660, 3816
Zero-point energy: 141.8 kcal/mol
Entropy at 298.15 K (vibrations below 60 cm^-1 counted as 60): 555.9 J/(mol K)
Rotational constants (GHz): 0.904, 0.189, 0.173